Conformers of C#CC/C(=C/C=C)C(=O)NC(C)=O, computed (gas phase, atoms numbered as in the SMILES, hydrogens last, from a machine-learned potential, ±0.1 kcal/mol)

conformer	shape	relative energy (kcal/mol)
1	C2-C3-C4-C5 120°; C4-C5-C6-C7 177°; C3-C4-C8-O9 -46°; C4-C8-N10-C11 180°; C8-N10-C11-C12 -2°	0.00
2	C2-C3-C4-C5 3°; C4-C5-C6-C7 -41°; C3-C4-C8-O9 -45°; C4-C8-N10-C11 177°; C8-N10-C11-C12 6°	2.25
3	C2-C3-C4-C5 -86°; C4-C5-C6-C7 176°; C3-C4-C8-O9 -32°; C4-C8-N10-C11 177°; C8-N10-C11-C12 -3°	2.32
4	C2-C3-C4-C5 120°; C4-C5-C6-C7 -40°; C3-C4-C8-O9 -53°; C4-C8-N10-C11 178°; C8-N10-C11-C12 4°	2.74